Conformers (computed, gas phase, atoms numbered as in the SMILES, hydrogens last, ±0.4 kJ/mol):

**Oc1cc(Cl)no1**

conformer,shape,relative energy (kJ/mol)
1,H8-O1-C2-C3 -180°,0.0
2,H8-O1-C2-C3 -1°,6.5

**Oc1cc(Cl)on1**

conformer,shape,relative energy (kJ/mol)
1,H8-O1-C2-C3 -180°,0.0
2,H8-O1-C2-C3 -2°,15.9

**Oc1cc(S)on1**

conformer,shape,relative energy (kJ/mol)
1,H8-O1-C2-C3 180°; C3-C4-S5-H10 179°,0.0
2,H8-O1-C2-C3 180°; C3-C4-S5-H10 0°,3.1
3,H8-O1-C2-C3 0°; C3-C4-S5-H10 180°,15.5
4,H8-O1-C2-C3 0°; C3-C4-S5-H10 1°,19.4

**Sc1cc(Br)no1**

conformer,shape,relative energy (kJ/mol)
1,H8-S1-C2-C3 179°,0.0
2,H8-S1-C2-C3 2°,3.0